Conformers, calculated (gas phase, atoms numbered as in the SMILES, hydrogens last, from a machine-learned potential, ±0.4 kJ/mol):

**CC(C)[C@H]1CO[C@@H](C(N)=O)C1**

{"conformer": "1", "shape": "C1-C2-C4-C5 59°; O6-C7-C8-N9 7°; C7-C8-N9-H23 -11°", "delta_e_kj_per_mol": 0.0}
{"conformer": "2", "shape": "C1-C2-C4-C5 169°; O6-C7-C8-N9 -15°; C7-C8-N9-H23 -4°", "delta_e_kj_per_mol": 6.2}
{"conformer": "3", "shape": "C1-C2-C4-C5 174°; O6-C7-C8-N9 4°; C7-C8-N9-H23 -10°", "delta_e_kj_per_mol": 7.1}
{"conformer": "4", "shape": "C1-C2-C4-C5 -61°; O6-C7-C8-N9 8°; C7-C8-N9-H23 -176°", "delta_e_kj_per_mol": 7.4}

**CC(C)[C@H]1CO[C@@H](CN)C1**

{"conformer": "1", "shape": "C1-C2-C4-C5 -177°; O6-C7-C8-N9 59°; C7-C8-N9-H24 178°", "delta_e_kj_per_mol": 0.0}
{"conformer": "2", "shape": "C1-C2-C4-C5 -177°; O6-C7-C8-N9 -58°; C7-C8-N9-H24 -64°", "delta_e_kj_per_mol": 1.4}
{"conformer": "3", "shape": "C1-C2-C4-C5 60°; O6-C7-C8-N9 -63°; C7-C8-N9-H24 177°", "delta_e_kj_per_mol": 1.5}
{"conformer": "4", "shape": "C1-C2-C4-C5 60°; O6-C7-C8-N9 58°; C7-C8-N9-H24 -51°", "delta_e_kj_per_mol": 2.3}
{"conformer": "5", "shape": "C1-C2-C4-C5 -177°; O6-C7-C8-N9 -177°; C7-C8-N9-H24 -74°", "delta_e_kj_per_mol": 5.8}

**CC(C)[C@H]1CO[C@@H](CO)C1**

{"conformer": "1", "shape": "C1-C2-C4-C5 60°; O6-C7-C8-O9 57°; C7-C8-O9-H24 -53°", "delta_e_kj_per_mol": 0.0}
{"conformer": "2", "shape": "C1-C2-C4-C5 60°; O6-C7-C8-O9 -57°; C7-C8-O9-H24 50°", "delta_e_kj_per_mol": 2.1}
{"conformer": "3", "shape": "C1-C2-C4-C5 168°; O6-C7-C8-O9 57°; C7-C8-O9-H24 -53°", "delta_e_kj_per_mol": 6.6}
{"conformer": "4", "shape": "C1-C2-C4-C5 -63°; O6-C7-C8-O9 57°; C7-C8-O9-H24 -53°", "delta_e_kj_per_mol": 7.3}
{"conformer": "5", "shape": "C1-C2-C4-C5 -66°; O6-C7-C8-O9 -59°; C7-C8-O9-H24 51°", "delta_e_kj_per_mol": 8.9}

**CC(C)[C@H]1CO[C@@H](Cc2ccccc2)C1**

{"conformer": "1", "shape": "C1-C2-C4-C5 60°; O6-C7-C8-C9 64°; C7-C8-C9-C10 -75°", "delta_e_kj_per_mol": 0.0}
{"conformer": "2", "shape": "C1-C2-C4-C5 -177°; O6-C7-C8-C9 -177°; C7-C8-C9-C10 -100°", "delta_e_kj_per_mol": 1.9}
{"conformer": "3", "shape": "C1-C2-C4-C5 -57°; O6-C7-C8-C9 -177°; C7-C8-C9-C10 -101°", "delta_e_kj_per_mol": 5.1}